Computed electron affinities of radicals (isolated molecules, 298.15 K, machine-learned potential, ±0.5 kcal/mol)

radical: anion | electron affinity (kcal/mol)
CC[CH]C(=O)CCC: CC[CH-]C(=O)CCC | 40.4
[CH2]C(=O)OCC(=O)C=CCS: [CH2-]C(=O)OCC(=O)C=CCS | 51.0
CC(=O)O[CH]C(=O)C=CCS: CC(=O)O[CH-]C(=O)C=CCS | 54.5
CC(C)c1cccc(C(=O)[CH]CO)c1: CC(C)c1cccc(C(=O)[CH-]CO)c1 | 54.9
CC(C)c1cccc(C(=O)CC[O])c1: CC(C)c1cccc(C(=O)CC[O-])c1 | 58.5
CC(=O)OCC(=O)C=CC[S]: CC(=O)OCC(=O)C=CC[S-] | 62.7
Cc1ccc(P([O])(=O)O)cc1: Cc1ccc(P(=O)([O-])O)cc1 | 99.3